## Computed bonds broken and formed (isolated molecules, 298.15 K, bond dissociation enthalpies in kcal/mol, machine-learned potential, ±0.5 kcal/mol)

CC(C)(C)CNCCl + ClCl -> CC(C)(Cl)CNCCl + CCl; broken C-C in CC(C)(C)CNCCl 87.5, Cl-Cl in ClCl 57.8; formed C-Cl in CC(C)(Cl)CNCCl 85.9, C-Cl in CCl 83.6; ΔH 145.3 - 169.5 = -24.2 kcal/mol

CC(C)(C)CNCF + Cl -> CC(C)(C)CNCCl + F; broken C-F in CC(C)(C)CNCF 112.5, Cl-H in Cl 103.0; formed C-Cl in CC(C)(C)CNCCl 82.1, F-H in F 136.3; ΔH 215.5 - 218.4 = -2.9 kcal/mol

CC(C)(C)CNCN + Br -> CC(C)(C)CNCBr + N; broken C-N in CC(C)(C)CNCN 80.9, Br-H in Br 87.2; formed C-Br in CC(C)(C)CNCBr 69.0, N-H in N 107.2; ΔH 168.1 - 176.2 = -8.1 kcal/mol

CC(C)(C)CNCO + Br -> CC(C)(C)Br + CNCO; broken C-C in CC(C)(C)CNCO 79.1, Br-H in Br 87.2; formed C-Br in CC(C)(C)Br 71.1, C-H in CNCO 92.2; ΔH 166.3 - 163.3 = 3.0 kcal/mol